**Enthalpies of isomers of C18H19NO (computed, isolated molecules, 298.15 K, from a machine-learned potential, ±0.3 kcal/mol)**

isomer	ΔH relative to the lowest isomer listed (kcal/mol)
O=C(N[C@]12CCC[C@H]1CC2)c1cccc2ccccc12	0.0
O=C(N[C@]12CCC[C@@H]1CC2)c1cccc2ccccc12	23.6